Bond strengths of C=CC1C2CC12, computed (gas phase, 298.15 K, machine-learned potential, ±1.8 kJ/mol)

bond: radicals formed; bond dissociation enthalpy (kJ/mol)
- C-H: C=CC1[C]2CC21 + hydrogen atom ([H]); 471
- C-H: [CH]=CC1C2CC12 + hydrogen atom ([H]); 468
- C-H: C=[C]C1C2CC12 + hydrogen atom ([H]); 449
- C-C: vinyl radical ([CH]=C) + [CH]1C2CC12; 424
- C-H: C=CC1C2[CH]C21 + hydrogen atom ([H]); 418
- C-H: C=C[C]1C2CC12 + hydrogen atom ([H]); 375